## Vibrations (calculated, isolated molecules, harmonic)

### CN(/C=C\CC(=O)O)C[SiH3], C6H13NO2Si

Vibrational wavenumbers, cm⁻¹: 42, 54, 86, 98, 123, 159, 202, 220, 251, 293, 360, 380, 444, 502, 531, 566, 598, 668, 737, 771, 785, 866, 887, 900, 936, 954, 961, 964, 971, 975, 1011, 1059, 1137, 1155, 1192, 1232, 1262, 1276, 1298, 1319, 1336, 1411, 1459, 1472, 1484, 1495, 1499, 1512, 1703, 1833, 2255, 2264, 2272, 2955, 2992, 3048, 3067, 3094, 3117, 3138, 3149, 3194, 3257
Zero-point energy: 485.9 kJ/mol
Entropy at 298.15 K (vibrations below 60 cm^-1 counted as 60): 454.7 J/(mol K)
Rotational constants (GHz): 1.774, 0.661, 0.543

### C=CCC[C@@H](CC)N=O, C7H13NO

Vibrational wavenumbers, cm⁻¹: 51, 54, 61, 92, 116, 134, 231, 263, 300, 355, 375, 448, 487, 567, 663, 755, 765, 889, 915, 937, 951, 1006, 1023, 1030, 1064, 1066, 1105, 1133, 1199, 1240, 1267, 1294, 1317, 1321, 1338, 1364, 1383, 1394, 1424, 1460, 1478, 1489, 1498, 1509, 1513, 1586, 1695, 3026, 3034, 3038, 3042, 3045, 3068, 3084, 3092, 3119, 3126, 3140, 3148, 3237
Zero-point energy: 501.3 kJ/mol
Entropy at 298.15 K (vibrations below 60 cm^-1 counted as 60): 437.6 J/(mol K)
Rotational constants (GHz): 3.245, 0.724, 0.630

### CSCNC(=O)[C@@H](CNC(C)=O)C(C)C, C10H20N2O2S

Vibrational wavenumbers, cm⁻¹: 36, 44, 54, 65, 73, 78, 96, 99, 112, 161, 179, 193, 213, 228, 239, 276, 312, 316, 331, 348, 397, 403, 406, 465, 477, 502, 622, 651, 675, 703, 745, 755, 774, 822, 873, 886, 933, 942, 965, 974, 978, 1012, 1031, 1054, 1062, 1065, 1087, 1120, 1159, 1182, 1214, 1238, 1273, 1284, 1293, 1315, 1335, 1341, 1354, 1364, 1401, 1403, 1407, 1418, 1421, 1457, 1472, 1480, 1483, 1488, 1492, 1495, 1505, 1512, 1524, 1558, 1584, 1718, 1740, 3024, 3027, 3039, 3051, 3053, 3059, 3064, 3080, 3094, 3099, 3108, 3118, 3138, 3140, 3145, 3145, 3149, 3151, 3497, 3666
Zero-point energy: 793.1 kJ/mol
Entropy at 298.15 K (vibrations below 60 cm^-1 counted as 60): 585.6 J/(mol K)
Rotational constants (GHz): 0.604, 0.370, 0.265

### CN(CCO)C(=O)Cc1ccc([N+](=O)[O-])cc1, C11H14N2O4

Vibrational wavenumbers, cm⁻¹: 19, 26, 33, 55, 65, 86, 96, 129, 154, 183, 209, 269, 306, 311, 357, 374, 418, 426, 446, 475, 490, 528, 546, 586, 632, 644, 693, 722, 742, 778, 833, 856, 869, 878, 885, 919, 961, 987, 1004, 1036, 1058, 1079, 1119, 1134, 1135, 1144, 1154, 1196, 1200, 1222, 1241, 1288, 1307, 1326, 1340, 1349, 1379, 1387, 1405, 1446, 1456, 1464, 1478, 1485, 1498, 1506, 1526, 1535, 1543, 1586, 1649, 1655, 1690, 3008, 3034, 3047, 3058, 3073, 3097, 3117, 3125, 3180, 3182, 3185, 3234, 3235, 3718
Zero-point energy: 653.8 kJ/mol
Entropy at 298.15 K (vibrations below 60 cm^-1 counted as 60): 548.5 J/(mol K)
Rotational constants (GHz): 1.260, 0.190, 0.189

### C[S@@](=O)[C@H]1CC[C@@H]1S, C5H10OS2

Vibrational wavenumbers, cm⁻¹: 53, 108, 147, 193, 212, 224, 257, 312, 340, 388, 475, 528, 662, 702, 765, 864, 895, 938, 944, 947, 960, 1004, 1019, 1094, 1103, 1113, 1193, 1216, 1242, 1258, 1267, 1303, 1326, 1337, 1450, 1471, 1484, 1503, 2690, 3047, 3067, 3073, 3078, 3084, 3134, 3149, 3152, 3163
Zero-point energy: 376.4 kJ/mol
Entropy at 298.15 K (vibrations below 60 cm^-1 counted as 60): 401.6 J/(mol K)
Rotational constants (GHz): 1.999, 1.139, 0.843

### COC(=O)[C@@H]1[C@@H](C#N)[C@@H](C=O)[C@@H]1OC, C9H11NO4

Vibrational wavenumbers, cm⁻¹: 45, 58, 70, 88, 105, 111, 131, 156, 166, 180, 203, 226, 240, 282, 346, 392, 422, 458, 509, 584, 632, 684, 732, 816, 844, 868, 925, 964, 990, 1030, 1049, 1064, 1082, 1114, 1166, 1174, 1185, 1185, 1198, 1207, 1222, 1246, 1250, 1267, 1314, 1349, 1400, 1415, 1432, 1481, 1488, 1497, 1504, 1508, 1516, 1777, 1789, 2290, 2946, 3018, 3045, 3069, 3087, 3089, 3130, 3132, 3152, 3154, 3186
Zero-point energy: 511.0 kJ/mol
Entropy at 298.15 K (vibrations below 60 cm^-1 counted as 60): 511.4 J/(mol K)
Rotational constants (GHz): 1.040, 0.511, 0.409